**Reaction enthalpies from bond strengths, calculated (gas phase, 298.15 K, bond dissociation enthalpies in kJ/mol, from a machine-learned potential, ±2 kJ/mol)**

CC(=O)OC(CC1CCC1)C1CC1 + ammonia, N -> acetamide, CC(N)=O + OC(CC1CCC1)C1CC1: ΔH 15.1 kJ/mol
  broken: C-O in CC(=O)OC(CC1CCC1)C1CC1 422.4, N-H in ammonia, N 448.6
  formed: C-N in acetamide, CC(N)=O 410.2, O-H in OC(CC1CCC1)C1CC1 445.7